Calculated tautomeric equilibria (isolated molecules, 298.15 K, machine-learned potential, ±0.6 kcal/mol):

tautomer A: tautomer B, ΔH (A to B) (kcal/mol), ΔG (A to B) (kcal/mol), B at equilibrium (%)
- COC(=O)C1CCCC(N=C(C)O)O1: COC(=O)C1CCCC(NC(C)=O)O1, -9.9, -9.9, >99
- COC(O)=C1CCCC(NC(C)=O)O1: COC(=O)C1CCCC(NC(C)=O)O1, -22.3, -21.6, >99
- C=C(O)NC1CCCC(C(=O)OC)O1: COC(=O)C1CCCC(NC(C)=O)O1, -23.3, -23.6, >99
- COC(O)=C1CCCC(N=C(C)O)O1: COC(=O)C1CCCC(NC(C)=O)O1, -36.9, -36.4, >99
- C=C(O)OC1CCCC(C(=O)OC)O1: COC(=O)C1CCCC(OC(C)=O)O1, -25.6, -26.4, >99
- COC(O)=C1CCCC(OC(C)=O)O1: COC(=O)C1CCCC(OC(C)=O)O1, -21.4, -21.6, >99
- C=C(O)OC1CCCC(=C(O)OC)O1: COC(=O)C1CCCC(OC(C)=O)O1, -46.4, -47.4, >99